Vibrations of C=CC/C=C\c1cccc(-c2ccco2)c1, C15H14O, computed (gas phase, harmonic):

Vibrational wavenumbers, cm⁻¹: 33, 41, 51, 77, 108, 124, 155, 186, 249, 275, 303, 349, 404, 450, 459, 475, 525, 566, 605, 623, 669, 682, 698, 713, 744, 764, 810, 826, 858, 880, 896, 900, 927, 928, 941, 943, 962, 995, 999, 1014, 1023, 1035, 1043, 1082, 1102, 1110, 1117, 1186, 1188, 1206, 1225, 1258, 1277, 1306, 1324, 1325, 1352, 1354, 1411, 1438, 1452, 1478, 1486, 1506, 1544, 1608, 1642, 1657, 1688, 1693, 3025, 3062, 3142, 3143, 3154, 3164, 3177, 3195, 3196, 3213, 3238, 3254, 3266, 3293
Zero-point energy: 154.2 kcal/mol
Entropy at 298.15 K (vibrations below 60 cm^-1 counted as 60): 497.5 J/(mol K)
Rotational constants (GHz): 0.732, 0.388, 0.265